Geometry, computed (isolated molecules, Å, at the energy minimum)

32
C17H14O
C 1.55 1.93 4.33
H -0.98 -0.35 0.55
C -2.25 -0.70 5.90
H -0.97 -0.48 2.66
H 2.10 0.40 -1.58
C 1.21 0.03 -2.07
H 2.26 2.59 4.80
C -0.26 0.21 3.11
H -1.91 -1.35 -3.88
H 1.77 0.97 0.45
H -1.14 -2.35 -5.78
C -1.05 -0.73 -2.02
C -0.36 0.47 4.48
C -1.39 -0.17 5.25
C 0.05 -0.23 -1.33
H -3.01 -1.17 6.48
C -0.84 -1.36 -6.15
C 1.64 1.67 2.97
H -1.96 -0.95 -1.47
H 2.15 0.01 -4.01
C 0.86 0.59 0.89
C -1.03 -0.96 -3.40
H -1.69 -0.68 -6.07
C 1.26 -0.19 -3.44
C -0.06 -0.01 0.11
C 0.13 -0.69 -4.11
C 0.73 0.81 2.33
C 0.55 1.33 5.09
H -0.53 -1.44 -7.19
O 0.28 -0.87 -5.44
H 2.42 2.13 2.38
H 0.47 1.53 6.15
SMILES: C#Cc1cccc(/C=C/c2ccc(OC)cc2)c1

16
C4H6N2O4
C -0.42 -0.44 0.30
O -2.04 1.27 -1.59
H -1.46 -0.50 0.62
O 1.03 -0.31 2.39
H 1.96 -1.76 0.05
H 1.29 2.08 0.81
C 0.53 0.12 1.38
C -0.09 0.87 -0.45
N -1.30 1.71 -0.73
H -0.52 -1.92 -1.25
C 0.05 -1.73 -0.34
O 1.41 -1.64 -0.73
N 0.68 1.29 0.68
H -0.12 -2.56 0.35
O -1.44 2.75 -0.12
H 0.43 0.76 -1.39
SMILES: O=C1N[C@H]([N+](=O)[O-])[C@H]1CO

16
C4H6N2O4
H -2.27 -0.31 0.91
H 0.47 -2.02 -0.07
H 0.57 -0.33 1.76
C 1.63 0.68 0.11
C 0.45 -0.97 -0.35
O -1.94 0.37 1.50
C -0.85 1.00 0.86
H -0.58 1.86 1.47
O -1.77 -1.27 -0.94
O -0.46 -0.38 -2.43
O 2.32 1.64 0.28
H -1.12 1.37 -0.13
N 1.66 -0.37 -0.79
N -0.69 -0.85 -1.34
C 0.37 0.09 0.78
H 2.20 -0.51 -1.63
SMILES: O=C1N[C@H]([N+](=O)[O-])[C@@H]1CO

34
C10H19O4P
H 0.06 -1.49 0.36
H 1.08 1.47 3.37
H 2.77 1.36 2.90
P 1.31 1.38 0.97
H -4.43 -1.01 0.51
O 2.66 -1.06 0.78
C -2.61 -1.04 -0.17
H -2.46 -0.86 1.96
C -2.49 0.45 -0.48
H 1.77 1.85 -3.85
C -1.93 -1.37 1.15
H 3.45 0.71 0.12
O 1.77 -1.15 -1.71
H 2.37 -1.73 0.16
O 2.11 1.04 -2.04
C 2.49 0.17 0.13
H -2.01 -2.44 1.33
C 1.70 0.87 -3.40
C -1.03 0.90 -0.48
C -0.47 -0.93 1.14
H 0.68 0.50 -3.44
H -0.96 1.97 -0.67
H 2.36 0.16 -3.90
H -2.12 -1.60 -0.97
H 1.78 -0.10 2.89
C 2.09 -0.06 -1.30
C -0.35 0.57 0.86
O -3.96 -1.47 -0.20
H -3.04 1.01 0.28
C 1.78 0.97 2.70
H -2.96 0.66 -1.44
H -0.51 0.39 -1.29
H -0.91 1.10 1.64
H 0.01 -1.19 2.09
SMILES: COC(=O)[C@H](O)[P@](C)[C@@H]1CC[C@@H](O)CC1

20
C10H8FN
C -0.54 -0.02 -1.14
N 1.47 1.60 1.53
C 0.47 -0.42 1.44
H 2.31 1.43 3.50
H -2.14 -0.38 -4.21
H -0.48 -2.36 1.37
C -1.80 -0.65 -3.22
C 0.21 0.98 -0.55
C 1.73 0.97 2.73
F 1.16 -1.16 3.67
C 0.71 0.78 0.73
H 0.40 1.91 -1.09
H -0.82 1.16 -2.92
C -1.07 0.20 -2.49
C 1.13 -0.26 2.69
C -0.29 -1.43 0.84
C -0.78 -1.23 -0.43
H -2.09 -1.63 -2.85
H -1.37 -2.01 -0.89
H 1.79 2.52 1.28
SMILES: C=Cc1ccc2c(F)c[nH]c2c1